Proton affinities (computed, isolated molecules, 298.15 K, machine-learned potential, ±0.02 eV):

ONC1CCCC1O:

{"ion_formed": "O[NH2+]C1CCCC1O", "atom": "N", "proton_affinity_ev": 9.505}
{"ion_formed": "ONC1CCCC1[OH2+]", "atom": "O", "proton_affinity_ev": 8.764}

CC(=O)CNC(N)=S:

{"ion_formed": "CC(=O)CNC(N)=[SH+]", "atom": "S", "proton_affinity_ev": 9.480}

COC1CCC(CN)C1:

{"ion_formed": "COC1CCC(C[NH3+])C1", "atom": "N", "proton_affinity_ev": 10.177}

COCC(C)(C)Br:

{"ion_formed": "C[OH+]CC(C)(C)Br", "atom": "O", "proton_affinity_ev": 8.532}

NC=CCC(F)F:

{"ion_formed": "[NH3+]C=CCC(F)F", "atom": "N", "proton_affinity_ev": 8.999}

COCNC(=O)CS:

{"ion_formed": "COCNC(=[OH+])CS", "atom": "O", "proton_affinity_ev": 9.126}
{"ion_formed": "COCNC(=O)C[SH2+]", "atom": "S", "proton_affinity_ev": 8.282}

CSCN:

{"ion_formed": "CSC[NH3+]", "atom": "N", "proton_affinity_ev": 9.260}
{"ion_formed": "C[SH+]CN", "atom": "S", "proton_affinity_ev": 8.808}

CC(C)(C)CC(F)CO:

{"ion_formed": "CC(C)(C)CC(F)C[OH2+]", "atom": "O", "proton_affinity_ev": 8.104}